Deprotonation enthalpies of C#Cc1nc2ccccc2[nH]1, calculated (gas phase, 298.15 K, ±0.5 kcal/mol):

ion formed	atom	deprotonation enthalpy (kcal/mol)
C#Cc1nc2ccccc2[n-]1	N	335.6
[C-]#Cc1nc2ccccc2[nH]1	C	359.9